**Proton affinities of CC(=O)C(=O)C[SiH3] (computed, isolated molecules, 298.15 K, ±0.4 kcal/mol)**

ion formed: atom, proton affinity (kcal/mol)
CC(=O)C(=[OH+])C[SiH3]: O, 196.0
CC(=[OH+])C(=O)C[SiH3]: O, 191.6